**Computed electron affinities of radicals (isolated molecules, 298.15 K, ±0.6 kcal/mol)**

radical: anion; electron affinity (kcal/mol)
- [CH2]C(=O)Nc1cccc(CCC=O)c1: [CH2-]C(=O)Nc1cccc(CCC=O)c1; 46.1
- CC(=O)Nc1cccc(C[CH]C=O)c1: CC(=O)Nc1cccc(C[CH-]C=O)c1; 50.8
- CC(=O)[N]c1cccc(CCC=O)c1: CC(=O)[N-]c1cccc(CCC=O)c1; 64.5